Bond dissociation enthalpies of Oc1ncccc1Cc1ccccc1, computed (gas phase, 298.15 K, ±2 kJ/mol):

| bond | radicals formed | bond dissociation enthalpy (kJ/mol) |
| --- | --- | --- |
| C-H | Oc1ncccc1[CH]c1ccccc1 + hydrogen atom ([H]) | 346.5 |
| C-C | [CH2]c1cccnc1O + phenyl radical ([c]1ccccc1) | 377.1 |
| C-C | Oc1[c]cccn1 + benzyl radical ([CH2]c1ccccc1) | 389.4 |
| O-H | [O]c1ncccc1Cc1ccccc1 + hydrogen atom ([H]) | 394.7 |
| C-H | Oc1n[c]ccc1Cc1ccccc1 + hydrogen atom ([H]) | 455.6 |
| C-H | Oc1ncccc1Cc1[c]cccc1 + hydrogen atom ([H]) | 470.2 |
| C-H | Oc1ncc[c]c1Cc1ccccc1 + hydrogen atom ([H]) | 470.7 |
| C-H | Oc1ncccc1Cc1c[c]ccc1 + hydrogen atom ([H]) | 470.8 |
| C-H | Oc1ncccc1Cc1cc[c]cc1 + hydrogen atom ([H]) | 472.4 |
| C-H | Oc1nc[c]cc1Cc1ccccc1 + hydrogen atom ([H]) | 476.4 |
| C-O | hydroxyl radical ([OH]) + [c]1ncccc1Cc1ccccc1 | 479.9 |